**Geometry (calculated, gas phase, Å, at the energy minimum)**

C#CCCCNC(C)=O, C7H11NO

20
C7H11NO
H 0.4923 2.5452 1.4308
N -0.1304 -0.9033 -0.4771
H -0.9796 -2.7782 1.8514
C 0.8491 0.0475 -0.9672
C -0.8962 -2.8447 0.7687
O 1.3850 -2.1382 0.6465
H 0.4036 0.5652 -1.8145
H -2.0300 3.4712 -1.8290
H -0.4958 1.1066 1.3009
H -1.0984 -0.7673 -0.6998
C 1.2871 1.0531 0.0900
C -1.4235 2.9935 -1.1007
C 0.1151 1.8041 0.7263
H 1.8338 0.5284 0.8725
H -1.8548 -2.5950 0.3192
C 0.2268 -1.9438 0.3168
H 1.9692 1.7656 -0.3760
H -0.6358 -3.8700 0.5186
H 1.7171 -0.5090 -1.3163
C -0.7347 2.4692 -0.2610

Rotational constants (GHz): 3.147, 0.853, 0.774

O=C(c1nnns1)[C@@H](/N=C/[C@@H]1C[C@H]2CC[C@H]2CO1)C1CCCC1, C16H22N4O2S

45
C16H22N4O2S
H 1.6376 5.7227 -0.6459
C 0.7209 1.6637 -1.8409
N -0.7734 -0.4616 0.1192
C -1.7361 -2.4110 -0.8358
C -1.0739 -2.5627 3.9918
C 2.3198 3.6427 -1.2192
C 2.0800 3.1868 0.2121
C -1.6157 -3.7372 1.9462
C -0.9862 -3.9397 3.3360
C -1.5291 -2.2161 1.6584
H -0.1316 4.7245 -2.7926
N 0.4013 -2.1029 -3.7651
C 0.6338 1.4424 -0.3316
H 1.2912 -0.6367 -0.0344
H 3.3604 3.4867 -1.4989
N -0.6069 -2.3457 -4.5213
H -1.4779 -4.7246 3.9078
H -1.0968 -4.3220 1.1847
H -0.4073 -2.4487 4.8453
H 2.9421 3.4001 0.8410
H -0.2644 1.5034 -2.2848
H -0.9885 -0.5835 3.0204
C -0.8864 -1.9030 0.3192
H -0.1852 2.0306 0.0980
O 1.8566 1.7884 0.2989
H -2.6548 -4.0594 1.9318
S -1.9966 -2.5930 -3.6304
C 0.4035 4.3177 -1.9377
H 1.2140 3.7091 0.6380
H 2.1868 5.5328 -2.3222
C 0.3984 -0.0038 -0.0437
C 1.2529 3.0463 -2.1717
H 0.0964 -2.3930 0.2519
H -0.2976 4.1949 -1.1126
H -2.0940 -2.3751 4.3349
C -0.7401 -1.6265 2.8353
O -2.8612 -2.8379 -0.7253
C -1.1246 -2.3376 -2.1996
N 0.1397 -2.0883 -2.4370
C 1.6994 5.0331 -1.4872
H 1.3928 0.9057 -2.2527
H 1.6346 3.0622 -3.1929
H -2.5321 -1.7884 1.6514
H 0.0644 -4.2183 3.2342
H 0.3338 -1.6772 2.6270

Rotational constants (GHz): 0.276, 0.157, 0.108